## Computed vibrations (isolated molecules, harmonic)

### C=Cc1cc(F)cc(F)c1C, C9H8F2

Frequencies (harmonic, cm-1): 75, 112, 137, 169, 221, 243, 316, 330, 341, 399, 452, 505, 532, 563, 617, 632, 675, 752, 773, 860, 882, 934, 943, 1000, 1019, 1060, 1065, 1099, 1146, 1208, 1225, 1314, 1338, 1355, 1421, 1455, 1474, 1504, 1506, 1518, 1637, 1670, 1681, 3046, 3109, 3153, 3157, 3176, 3217, 3235, 3247
Zero-point energy: 90.8 kcal/mol
Entropy at 298.15 K (vibrations below 60 cm^-1 counted as 60): 409.4 J/(mol K)
Rotational constants (GHz): 1.260, 1.084, 0.589

### CC(=O)C[SiH2]OCF, C4H9FO2Si

Frequencies (harmonic, cm-1): 38, 53, 92, 98, 130, 140, 169, 310, 380, 500, 520, 552, 608, 687, 756, 779, 792, 838, 921, 964, 990, 1025, 1038, 1129, 1170, 1182, 1214, 1268, 1301, 1397, 1447, 1466, 1474, 1487, 1559, 1758, 2274, 2276, 3042, 3048, 3080, 3111, 3115, 3154, 3168
Zero-point energy: 80.8 kcal/mol
Entropy at 298.15 K (vibrations below 60 cm^-1 counted as 60): 421.3 J/(mol K)
Rotational constants (GHz): 2.727, 1.080, 0.918

### O[C@]1(OC(F)(F)F)CCCN1, C5H8F3NO2

Frequencies (harmonic, cm-1): 57, 58, 103, 173, 229, 298, 323, 343, 370, 458, 479, 538, 555, 577, 637, 651, 702, 791, 843, 878, 899, 916, 945, 1001, 1023, 1088, 1100, 1146, 1174, 1215, 1220, 1237, 1260, 1293, 1312, 1330, 1350, 1368, 1432, 1464, 1490, 1503, 1538, 3018, 3072, 3080, 3106, 3134, 3161, 3588, 3813
Zero-point energy: 90.5 kcal/mol
Entropy at 298.15 K (vibrations below 60 cm^-1 counted as 60): 413.1 J/(mol K)
Rotational constants (GHz): 2.366, 0.714, 0.709

### CS(=O)(=O)[C@H]1C[C@@H]1c1ccc(C(F)(F)F)cc1, C11H11F3O2S

Frequencies (harmonic, cm-1): 5, 31, 46, 55, 85, 123, 153, 187, 202, 225, 255, 292, 316, 340, 383, 398, 411, 442, 448, 508, 517, 540, 585, 607, 619, 645, 714, 746, 757, 792, 812, 851, 853, 907, 918, 950, 970, 976, 988, 993, 1024, 1036, 1084, 1093, 1101, 1130, 1144, 1179, 1180, 1203, 1209, 1212, 1245, 1292, 1333, 1347, 1354, 1360, 1378, 1417, 1452, 1461, 1462, 1493, 1566, 1628, 1670, 3061, 3153, 3168, 3173, 3174, 3179, 3184, 3185, 3210, 3212, 3251
Zero-point energy: 129.6 kcal/mol
Entropy at 298.15 K (vibrations below 60 cm^-1 counted as 60): 531.2 J/(mol K)
Rotational constants (GHz): 1.314, 0.148, 0.147

### CN(C)[C@H]1CCC[C@H]2CCC[C@H]21, C11H21N

Frequencies (harmonic, cm-1): 69, 92, 120, 171, 176, 220, 251, 265, 317, 343, 356, 376, 403, 447, 474, 543, 598, 641, 672, 790, 803, 837, 853, 907, 909, 914, 927, 947, 986, 1024, 1038, 1056, 1066, 1070, 1076, 1088, 1113, 1126, 1152, 1158, 1183, 1204, 1222, 1227, 1256, 1266, 1285, 1294, 1298, 1302, 1326, 1329, 1339, 1350, 1358, 1378, 1384, 1390, 1411, 1416, 1440, 1472, 1489, 1492, 1494, 1497, 1498, 1505, 1510, 1513, 1522, 1525, 2863, 2926, 2934, 3015, 3020, 3026, 3032, 3035, 3045, 3058, 3070, 3072, 3077, 3084, 3087, 3090, 3097, 3099, 3117, 3137, 3142
Zero-point energy: 193.8 kcal/mol
Entropy at 298.15 K (vibrations below 60 cm^-1 counted as 60): 438.4 J/(mol K)
Rotational constants (GHz): 1.453, 0.749, 0.567

### CN(C)[C@H]1CCC[C@@H]2CCC[C@H]21, C11H21N

Frequencies (harmonic, cm-1): 57, 101, 128, 189, 217, 255, 260, 312, 323, 347, 364, 394, 418, 458, 483, 549, 565, 618, 671, 755, 828, 845, 862, 877, 898, 914, 921, 957, 983, 1021, 1026, 1054, 1069, 1080, 1089, 1104, 1116, 1121, 1140, 1160, 1169, 1199, 1222, 1234, 1246, 1262, 1269, 1303, 1307, 1316, 1324, 1331, 1340, 1348, 1366, 1370, 1386, 1387, 1409, 1417, 1441, 1474, 1486, 1491, 1495, 1496, 1498, 1506, 1507, 1517, 1525, 1538, 2897, 2930, 2937, 2997, 3004, 3017, 3030, 3038, 3039, 3042, 3063, 3064, 3084, 3084, 3089, 3091, 3099, 3101, 3129, 3142, 3144
Zero-point energy: 194.0 kcal/mol
Entropy at 298.15 K (vibrations below 60 cm^-1 counted as 60): 432.3 J/(mol K)
Rotational constants (GHz): 1.294, 0.860, 0.620